## Reaction enthalpies from bond strengths, computed (isolated molecules, 298.15 K, bond dissociation enthalpies in kJ/mol, from a machine-learned potential, ±2 kJ/mol)

CC(=O)Oc1cccc(CCCN)c1 + chloromethane, CCl → CCCCN + CC(=O)Oc1cccc(Cl)c1
Broken: C-C in CC(=O)Oc1cccc(CCCN)c1 439.3, C-Cl in chloromethane, CCl 349.7
Formed: C-C in CCCCN 373.4, C-Cl in CC(=O)Oc1cccc(Cl)c1 404.0
ΔH = 789.0 - 777.4 = 11.6 kJ/mol

CP(C)C1CCC1OC(F)(F)F + hydrogen, [H][H] → CPC + trifluoromethoxycyclobutane, FC(F)(F)OC1CCC1
Broken: P-C in CP(C)C1CCC1OC(F)(F)F 313.1, H-H in hydrogen, [H][H] 435.4
Formed: P-H in CPC 335.3, C-H in trifluoromethoxycyclobutane, FC(F)(F)OC1CCC1 425.1
ΔH = 748.5 - 760.4 = -11.9 kJ/mol

CC(C)(C)CO[SiH3] + chloromethane, CCl → methane, C + CC(C)(C)CO[SiH2]Cl
Broken: H-Si in CC(C)(C)CO[SiH3] 387.8, C-Cl in chloromethane, CCl 349.7
Formed: H-C in methane, C 438.0, Si-Cl in CC(C)(C)CO[SiH2]Cl 484.2
ΔH = 737.5 - 922.2 = -184.7 kJ/mol